Distorted molecules: computed forces (eV/Å, ±0.009) and positions (Å); atoms in the order of the SMILES, hydrogens last

# N#CC[C@@H](N)c1ccc(C(F)(F)F)cc1

Energy above the relaxed shape: 10.344 eV

atom Fx Fy Fz x y z
N1 -0.393 0.011 -0.844 0.644 1.918 4.660
C2 -0.170 -0.479 0.126 0.218 1.686 3.601
C3 -18.583 12.062 10.798 -0.193 1.197 2.233
C4 22.115 -12.850 -12.399 0.672 0.690 1.615
N5 -9.025 3.119 -1.232 1.308 -0.639 2.401
C6 -3.460 -2.568 5.920 0.385 0.136 0.164
C7 1.911 1.744 -0.904 -0.505 -1.034 0.111
C8 -0.843 -5.188 10.976 -1.027 -1.409 -1.191
C9 4.922 7.308 -13.780 -0.757 -0.613 -2.047
C10 -6.815 -2.117 8.734 -0.954 -1.004 -3.715
F11 1.121 1.261 0.045 -2.337 -1.689 -3.595
F12 3.503 -0.705 -2.250 -0.394 -2.000 -4.212
F13 0.844 2.444 -3.473 -1.247 0.048 -4.303
C14 -3.792 -1.313 -13.577 0.097 0.535 -1.923
C15 6.348 6.549 7.634 0.554 0.961 -0.885
H16 0.638 -2.074 1.431 -0.556 2.208 1.630
H17 2.074 0.805 0.177 -1.227 0.622 2.296
H18 -3.074 -0.417 0.215 1.769 1.250 1.493
H19 1.646 2.031 5.034 1.662 -0.368 3.204
H20 5.419 -3.236 -4.530 1.983 -1.060 1.994
H21 -0.034 0.218 0.120 -0.629 -1.665 0.977
H22 -1.335 -2.082 -0.416 -1.545 -2.281 -1.295
H23 -1.163 -1.803 2.243 0.394 1.161 -2.927
H24 -1.853 -2.723 -0.051 1.246 1.969 -0.813

Bond to hydrogen, length, relaxed length, force on H away from its neighbour:
C3–H16 1.232 1.089 -2.591
C3–H17 1.185 1.090 -2.191
C4–H18 1.238 1.096 -2.934
N5–H19 0.918 1.013 5.635
N5–H20 0.894 1.011 7.681
C7–H21 1.079 1.080 -0.027
C8–H22 1.020 1.080 2.501
C14–H23 1.220 1.079 -3.054
C15–H24 1.225 1.082 -3.291

# CO[C@@H](CN)CN(C)C

Energy above the relaxed shape: 4.098 eV

atom Fx Fy Fz x y z
C1 -0.389 0.333 8.676 -2.023 2.008 -0.144
O2 -1.509 -0.441 -0.944 -1.783 0.823 0.684
C3 -1.917 2.429 -5.416 -0.447 0.292 0.749
C4 4.957 -3.499 2.819 -0.425 -0.470 1.901
N5 0.594 2.080 2.099 -0.505 0.226 3.126
C6 -1.541 1.160 0.884 -0.206 -0.579 -0.523
N7 8.460 0.538 -2.994 1.078 -0.885 -0.775
C8 0.631 -1.693 8.197 1.866 0.368 -1.488
C9 -0.414 -1.007 10.174 1.400 -2.060 -1.760
H10 1.941 -0.342 -5.352 -1.743 1.911 -1.064
H11 -0.392 -0.106 -1.968 -1.505 2.764 0.545
H12 -0.242 -0.095 -0.277 -3.078 2.208 -0.031
H13 1.411 0.047 0.428 0.105 1.213 0.698
H14 -0.448 -0.359 0.205 -1.162 -1.247 1.828
H15 -2.714 1.052 -0.040 0.678 -1.034 1.894
H16 -2.026 -1.747 -0.767 0.294 0.941 3.306
H17 0.577 0.096 0.179 -1.404 0.714 3.147
H18 -1.074 0.761 -1.082 -0.699 -0.144 -1.354
H19 -2.046 -1.668 0.681 -0.562 -1.544 -0.388
H20 -1.305 1.213 -3.520 1.332 0.521 -2.317
H21 -1.124 -0.420 -1.036 2.975 0.247 -1.410
H22 -0.020 -0.081 -2.103 1.703 1.076 -0.594
H23 -3.634 1.055 -6.912 0.983 -1.816 -2.565
H24 0.585 0.736 -1.970 0.959 -2.912 -1.111
H25 1.637 -0.041 0.044 2.430 -2.178 -1.848

Bond to hydrogen, length, relaxed length, force on H away from its neighbour:
C1–H10 0.967 1.094 5.691
C1–H11 1.147 1.095 -1.430
C1–H12 1.080 1.087 0.190
C3–H13 1.075 1.098 0.745
C4–H14 1.073 1.092 0.554
C4–H15 1.239 1.088 -2.895
N5–H16 1.087 1.012 -2.765
N5–H17 1.023 1.013 -0.458
C6–H18 1.060 1.101 1.661
C6–H19 1.037 1.091 2.342
C8–H20 0.998 1.103 3.809
C8–H21 1.118 1.087 -1.141
C8–H22 1.152 1.087 -1.679
C9–H23 0.939 1.100 7.815
C9–H24 1.158 1.088 -1.868
C9–H25 1.040 1.090 1.621